Electron affinities of radicals, calculated (gas phase, 298.15 K, from a machine-learned potential, ±0.02 eV)

radical	anion	electron affinity (eV)
C1=NC2=C(COCC2)[N]1	c1nc2c([n-]1)COCC2	2.536